# Electron affinities of radicals, computed (gas phase, 298.15 K, machine-learned potential, ±2 kJ/mol)

radical	anion	electron affinity (kJ/mol)
C#CC(N)C(=O)O[CH]C(N)=O	C#CC(N)C(=O)O[CH-]C(N)=O	175
[CH2]C(=O)NC=CCC1CC1	[CH2-]C(=O)NC=CCC1CC1	178
C#C[C](N)C(=O)OCC(N)=O	C#C[C-](N)C(=O)OCC(N)=O	188
CC(=O)[N]C=CCC1CC1	CC(=O)[N-]C=CCC1CC1	235
C#CC([NH])C(=O)OCC(N)=O	C#CC([NH-])C(=O)OCC(N)=O	240
C#CCC(C)(C)C([NH])=O	C#CCC(C)(C)C([NH-])=O	295
C#CC(N)C(=O)OCC([NH])=O	C#CC(N)C(=O)OCC([NH-])=O	337
[C]#CCC(C)(C)C(N)=O	[C-]#CCC(C)(C)C(N)=O	341
[C]#CC(N)C(=O)OCC(N)=O	[C-]#CC(N)C(=O)OCC(N)=O	382